## Acidities, computed (gas phase, 298.15 K, from a machine-learned potential, ±0.5 kcal/mol)

### ON=Cc1ccon1

ion formed: atom | deprotonation enthalpy (kcal/mol)
- [O-]N=Cc1ccon1: O | 348.2

### COc1cc(O)cc(SCc2cc(F)ccc2NO)c1

- COc1cc([O-])cc(SCc2cc(F)ccc2NO)c1: O | 340.9
- COc1cc(O)cc(SCc2cc(F)ccc2[N-]O)c1: N | 347.7
- COc1cc(O)cc(SCc2cc(F)ccc2N[O-])c1: O | 351.4

### CC(=O)CS(=O)(=O)NCC(C)(C)C

- CC(=O)CS(=O)(=O)[N-]CC(C)(C)C: N | 338.6
- CC(=O)[CH-]S(=O)(=O)NCC(C)(C)C: C | 341.0
- [CH2-]C(=O)CS(=O)(=O)NCC(C)(C)C: C | 344.9

### CC(=O)Oc1nc(O)cs1

- CC(=O)Oc1nc([O-])cs1: O | 339.6

### ONc1ccccn1

- O[N-]c1ccccn1: N | 348.5
- [O-]Nc1ccccn1: O | 355.7

### O=CC1CCN(C2CC2)C(=O)C1

- O=C[C-]1CCN(C2CC2)C(=O)C1: C | 354.7
- O=CC1[CH-]C(=O)N(C2CC2)CC1: C | 362.5

### C=C(C)C(C=O)c1ccccc1

- C=C(C)[C-](C=O)c1ccccc1: C | 343.7

### C#CCCc1cccc(C(=O)OC)c1

- [C-]#CCCc1cccc(C(=O)OC)c1: C | 374.4